Geometry and vibrations (calculated, isolated molecules, Å, at the energy minimum)

OC[C@H](O)CB(O)O, C3H9BO4:

Frequencies (harmonic, cm-1): 68, 77, 143, 167, 277, 291, 322, 337, 428, 474, 501, 514, 591, 642, 756, 797, 843, 890, 1013, 1026, 1040, 1091, 1127, 1131, 1153, 1232, 1257, 1306, 1354, 1389, 1401, 1407, 1431, 1457, 1466, 1500, 2974, 3025, 3044, 3087, 3115, 3737, 3792, 3848, 3853
Zero-point energy: 367.1 kJ/mol
Entropy at 298.15 K (vibrations below 60 cm^-1 counted as 60): 389.9 J/(mol K)
Rotational constants (GHz): 4.989, 0.974, 0.845

17
C3H9BO4
O -1.9042 2.0698 -0.9475
C -0.9415 1.6975 0.0341
C -0.2651 0.3971 -0.3434
O -1.2718 -0.5865 -0.5849
C 0.6582 -0.1192 0.7433
B 1.2770 -1.5494 0.4638
O 0.6621 -2.4861 -0.3041
O 2.4770 -1.8509 1.0372
H -1.4444 2.4675 -1.6889
H -1.4956 1.5560 0.9607
H -0.1989 2.4837 0.1850
H 0.3045 0.5540 -1.2695
H -1.9665 -0.1518 -1.0902
H 0.0943 -0.1720 1.6809
H 1.4643 0.5979 0.9086
H -0.1885 -2.1557 -0.6198
H 2.7391 -2.7518 0.8348

OC[C@H](O)CCl, C3H7ClO2:

Frequencies (harmonic, cm-1): 103, 128, 207, 270, 340, 398, 443, 465, 641, 791, 854, 926, 943, 1066, 1099, 1145, 1194, 1223, 1270, 1296, 1379, 1403, 1423, 1440, 1485, 1509, 3019, 3038, 3100, 3110, 3174, 3803, 3814
Zero-point energy: 278.1 kJ/mol
Entropy at 298.15 K (vibrations below 60 cm^-1 counted as 60): 346.9 J/(mol K)
Rotational constants (GHz): 6.236, 1.479, 1.360

13
C3H7ClO2
O -0.2385 0.2725 1.9442
C 0.2824 0.9955 0.8491
C -0.0293 0.3116 -0.4698
O -1.4417 0.2378 -0.5368
C 0.6008 -1.0644 -0.5252
Cl 0.1389 -1.8910 -2.0440
H -1.1756 0.1508 1.7667
H 1.3594 1.0619 0.9940
H -0.1252 2.0088 0.8158
H 0.3628 0.9207 -1.2911
H -1.6741 -0.3235 -1.2824
H 0.2552 -1.6828 0.2962
H 1.6849 -0.9980 -0.5166

OC[C@H](O)C[SiH3], C3H10O2Si:

Frequencies (harmonic, cm-1): 70, 118, 146, 176, 239, 264, 346, 447, 458, 506, 539, 647, 761, 839, 898, 947, 962, 976, 1016, 1046, 1096, 1115, 1181, 1201, 1266, 1274, 1308, 1384, 1422, 1444, 1470, 1511, 2239, 2248, 2279, 2996, 3016, 3033, 3069, 3089, 3805, 3869
Zero-point energy: 339.3 kJ/mol
Entropy at 298.15 K (vibrations below 60 cm^-1 counted as 60): 373.3 J/(mol K)
Rotational constants (GHz): 7.670, 1.295, 1.174

16
C3H10O2Si
O -2.4378 0.7826 1.0307
C -1.6845 0.4970 -0.1434
C -0.3586 -0.0604 0.3207
O 0.2948 0.8874 1.1512
C 0.5725 -0.3780 -0.8329
Si 2.3058 -0.8163 -0.2564
H -3.1987 1.3128 0.7932
H -2.1990 -0.2359 -0.7706
H -1.5045 1.4066 -0.7222
H -0.5572 -0.9732 0.8954
H -0.3542 1.1785 1.7989
H 0.1702 -1.2141 -1.4088
H 0.6306 0.4813 -1.5067
H 3.0290 -1.4550 -1.3769
H 3.0663 0.3692 0.1698
H 2.2253 -1.7826 0.8579